Distorted molecules, computed positions (Å) and forces (eV/Å, ±0.009). Atoms in the order of the SMILES, hydrogens last

**COC(=O)CCC(C)=O**

Energy above the relaxed shape: 0.369 eV

19
positions, forces
C -0.505 -3.131 -1.232 -4.931 -1.677 3.323
O -1.211 -1.958 -0.813 -0.085 0.105 0.067
C -0.491 -1.118 -0.058 -0.032 -0.051 -0.047
O 0.649 -1.330 0.273 0.018 0.002 0.004
C -1.293 0.094 0.332 -0.004 0.034 0.012
C -0.400 1.158 0.935 0.005 -0.003 -0.023
C 0.587 1.707 -0.077 0.007 -0.004 -0.066
C 1.774 2.443 0.477 -0.004 0.021 0.022
O 0.417 1.557 -1.267 0.002 0.009 0.055
H -1.211 -3.696 -1.831 -0.041 -0.025 0.081
H 0.260 -2.886 -1.752 5.156 1.687 -3.504
H -0.182 -3.708 -0.371 -0.087 -0.054 0.065
H -2.058 -0.224 1.041 -0.001 -0.006 0.002
H -1.803 0.465 -0.554 0.004 -0.009 0.005
H -0.995 2.000 1.296 -0.011 0.002 0.003
H 0.152 0.770 1.790 0.009 -0.010 0.015
H 2.312 2.945 -0.321 -0.009 -0.009 0.013
H 1.462 3.162 1.236 0.009 -0.015 -0.017
H 2.431 1.721 0.965 -0.002 0.003 -0.007

**CS(=O)(=O)CNC(=O)[C@@H](N)C(F)F**

Energy above the relaxed shape: 10.511 eV

23
positions, forces
C -0.411 2.293 1.087 -15.591 -0.502 -9.793
S -1.970 1.189 1.458 16.510 1.537 20.173
O -2.702 0.770 0.520 -11.926 -4.036 -15.019
O -2.334 1.452 2.853 -1.539 1.823 -1.535
C -0.925 -0.407 1.898 0.594 5.729 -0.987
N -0.670 -0.827 0.660 8.427 -0.271 -3.223
C 0.841 -0.643 0.303 -6.872 -3.491 -6.265
O 1.644 -0.003 0.803 3.395 2.826 3.664
C 1.144 -1.266 -1.215 -0.148 -0.560 3.852
N -0.113 -1.601 -1.941 0.751 2.995 2.950
C 2.074 -0.227 -2.110 -3.055 2.676 21.546
F 1.235 0.642 -2.331 -4.594 7.305 -2.324
F 2.318 -0.844 -2.985 6.885 -10.510 -18.221
H 0.188 2.514 1.684 9.349 2.326 9.664
H -0.276 2.033 0.091 1.396 -0.512 -1.501
H -1.175 3.211 0.955 2.023 -1.015 0.188
H -0.073 -0.188 2.556 0.136 0.412 -0.791
H -1.482 -0.970 2.437 -4.308 -3.657 3.356
H -1.007 -1.465 -0.003 -1.267 -1.107 -0.306
H 1.727 -2.210 -0.800 -1.048 1.428 -1.720
H -0.464 -0.815 -2.496 0.372 -0.621 0.255
H 0.071 -2.375 -2.442 0.237 -2.929 -2.457
H 2.825 0.109 -1.338 0.275 0.154 -1.504